**Isomers (calculated, gas phase, 298.15 K)**

C5H8N2O3 (±0.009 eV)

{"isomer": "CC(=O)NC/N=C\\C(=O)O", "enthalpy_above_the_lowest_of_these_ev": 0.048}
{"isomer": "CC(=O)NC/N=C/C(=O)O", "enthalpy_above_the_lowest_of_these_ev": 0.000}

C8H10O2 (±0.02 eV)

{"isomer": "COOCc1ccccc1", "enthalpy_above_the_lowest_of_these_ev": 1.629}
{"isomer": "C#CCC(=O)/C=C/CCO", "enthalpy_above_the_lowest_of_these_ev": 1.163}
{"isomer": "C#C[C@@H]1C[C@H](CC)OC1=O", "enthalpy_above_the_lowest_of_these_ev": 0.000}

C13H18N2 (±0.011 eV)

{"isomer": "C=C(C)/C=C\\N(C)Cc1ccc(N)cc1", "enthalpy_above_the_lowest_of_these_ev": 0.277}
{"isomer": "C=C(C)/C=C/N(C)Cc1ccc(N)cc1", "enthalpy_above_the_lowest_of_these_ev": 0.000}

C6H10N2O (±0.008 eV)

{"isomer": "N/C=N/C(=O)CC1CC1", "enthalpy_above_the_lowest_of_these_ev": 0.047}
{"isomer": "N/C=N\\C(=O)CC1CC1", "enthalpy_above_the_lowest_of_these_ev": 0.000}

C16H11N (±0.03 eV)

{"isomer": "N#Cc1ccc(C2=C[C@@H]2c2ccccc2)cc1", "enthalpy_above_the_lowest_of_these_ev": 1.167}
{"isomer": "N#Cc1ccc(C#CCc2ccccc2)cc1", "enthalpy_above_the_lowest_of_these_ev": 0.544}
{"isomer": "CC#Cc1cccc(-c2ccc(C#N)cc2)c1", "enthalpy_above_the_lowest_of_these_ev": 0.283}
{"isomer": "C#Cc1cccc2cc(-c3ccccc3)[nH]c12", "enthalpy_above_the_lowest_of_these_ev": 0.000}

C11H24N2OSi (±0.011 eV)

{"isomer": "C[Si](C)(C)N(O)[C@@]12CCC[C@H]1CCNC2", "enthalpy_above_the_lowest_of_these_ev": 0.075}
{"isomer": "C[Si](C)(C)N(O)[C@@]12CCC[C@@H]1CCNC2", "enthalpy_above_the_lowest_of_these_ev": 0.000}

C11H18BrN5O4S (±0.014 eV)

{"isomer": "NS(=O)(=O)[C@@H]1CC[C@@H](CCO)[C@H]1Nc1nc(C(=O)CBr)n[nH]1", "enthalpy_above_the_lowest_of_these_ev": 0.119}
{"isomer": "NS(=O)(=O)[C@@H]1CC[C@@H](CCO)[C@@H]1Nc1nc(C(=O)CBr)n[nH]1", "enthalpy_above_the_lowest_of_these_ev": 0.112}
{"isomer": "NS(=O)(=O)[C@@H]1CC[C@H](CCO)[C@@H]1Nc1nc(C(=O)CBr)n[nH]1", "enthalpy_above_the_lowest_of_these_ev": 0.021}
{"isomer": "NS(=O)(=O)[C@@H]1CC[C@H](CCO)[C@H]1Nc1nc(C(=O)CBr)n[nH]1", "enthalpy_above_the_lowest_of_these_ev": 0.000}

C5H8F3NO (±0.02 eV)

{"isomer": "COC[C@@H]1C[N@@]1C(F)(F)F", "enthalpy_above_the_lowest_of_these_ev": 1.771}
{"isomer": "COC[C@@H]1N[C@H]1C(F)(F)F", "enthalpy_above_the_lowest_of_these_ev": 1.740}
{"isomer": "COCCC(=N)C(F)(F)F", "enthalpy_above_the_lowest_of_these_ev": 1.144}
{"isomer": "NC/C=C/COC(F)(F)F", "enthalpy_above_the_lowest_of_these_ev": 0.939}
{"isomer": "N=C(CCCO)C(F)(F)F", "enthalpy_above_the_lowest_of_these_ev": 0.697}
{"isomer": "CC/C=N/COC(F)(F)F", "enthalpy_above_the_lowest_of_these_ev": 0.676}
{"isomer": "C=CC[C@@H](N)OC(F)(F)F", "enthalpy_above_the_lowest_of_these_ev": 0.530}
{"isomer": "FC(F)(F)[C@@H]1CCOCN1", "enthalpy_above_the_lowest_of_these_ev": 0.486}
{"isomer": "FC(F)(F)O[C@@H]1CCNC1", "enthalpy_above_the_lowest_of_these_ev": 0.466}
{"isomer": "CC(=O)CNCC(F)(F)F", "enthalpy_above_the_lowest_of_these_ev": 0.373}
{"isomer": "N[C@@H](CC=O)CC(F)(F)F", "enthalpy_above_the_lowest_of_these_ev": 0.259}
{"isomer": "CCN(C=O)CC(F)(F)F", "enthalpy_above_the_lowest_of_these_ev": 0.000}